## Conformers of O=P(O)(O)O/C=C\CO, computed (gas phase, atoms numbered as in the SMILES, hydrogens last, machine-learned potential, ±0.4 kJ/mol)

| conformer | shape | relative energy (kJ/mol) |
| --- | --- | --- |
| 1 | O1-P2-O3-H10 15°; O1-P2-O4-H11 -139°; O1-P2-O5-C6 60°; P2-O5-C6-C7 115°; C6-C7-C8-O9 -73°; hydrogen bond O4-H···O9 1.74 Å | 0.00 |
| 2 | O1-P2-O3-H10 -57°; O1-P2-O4-H11 -165°; O1-P2-O5-C6 6°; P2-O5-C6-C7 86°; C6-C7-C8-O9 -57°; hydrogen bond O3-H···O9 1.87 Å | 2.67 |
| 3 | O1-P2-O3-H10 5°; O1-P2-O4-H11 47°; O1-P2-O5-C6 -90°; P2-O5-C6-C7 31°; C6-C7-C8-O9 -89°; hydrogen bond O4-H···O9 1.71 Å | 3.87 |
| 4 | O1-P2-O3-H10 85°; O1-P2-O4-H11 -10°; O1-P2-O5-C6 176°; P2-O5-C6-C7 100°; C6-C7-C8-O9 -13°; hydrogen bond O3-H···O9 1.79 Å | 5.04 |
| 5 | O1-P2-O3-H10 -46°; O1-P2-O4-H11 177°; O1-P2-O5-C6 93°; P2-O5-C6-C7 -41°; C6-C7-C8-O9 90°; hydrogen bond O3-H···O9 1.74 Å | 5.13 |